Enthalpies of isomers, calculated (gas phase, 298.15 K)

C7H14O3 (±0.5 kcal/mol):

isomer: ΔH relative to the lowest isomer listed (kcal/mol)
- CC(C)(C)COCC(=O)O: 0.1
- CC(C)CC(=O)OCCO: 0.0

C10H12OS (±0.2 kcal/mol):

- Cc1ccc(/C=C\[S@@](C)=O)cc1: 4.1
- Cc1ccc(/C=C/[S@@](C)=O)cc1: 0.0